Bond dissociation enthalpy by substituent (computed, isolated molecules, 298.15 K, ±2 kJ/mol)

substituent	molecule	product	bond dissociation enthalpy (kJ/mol)
amino	CC(=O)NC(Br)CCN	CC(=O)N[CH]CCN + [Br]	274.7
isopropenyl	C=C(C)CCC(Br)NC(C)=O	C=C(C)CC[CH]NC(C)=O + [Br]	274.8
H	CCC(Br)NC(C)=O	CC[CH]NC(C)=O + [Br]	277.1
formyl	CC(=O)NC(Br)CCC=O	CC(=O)N[CH]CCC=O + [Br]	270.2
fluoro	CC(=O)NC(Br)CCF	CC(=O)N[CH]CCF + [Br]	273.8
vinyl	C=CCCC(Br)NC(C)=O	C=CCC[CH]NC(C)=O + [Br]	279.2

substituent	molecule	product	bond dissociation enthalpy (kJ/mol)
phenyl	CC(=O)CNC(=O)Cc1ccccc1	CC(=O)C[N]C(=O)Cc1ccccc1 + [H]	459.2
formyl	CC(=O)CNC(=O)CC=O	CC(=O)C[N]C(=O)CC=O + [H]	457.4
dimethylamino	CC(=O)CNC(=O)CN(C)C	CC(=O)C[N]C(=O)CN(C)C + [H]	471.2
H	CC(=O)CNC(C)=O	CC(=O)C[N]C(C)=O + [H]	455.3
vinyl	C=CCC(=O)NCC(C)=O	C=CCC(=O)[N]CC(C)=O + [H]	461.7
acetoxy	CC(=O)CNC(=O)COC(C)=O	CC(=O)C[N]C(=O)COC(C)=O + [H]	459.6
methoxy	COCC(=O)NCC(C)=O	COCC(=O)[N]CC(C)=O + [H]	472.0
methyl	CCC(=O)NCC(C)=O	CCC(=O)[N]CC(C)=O + [H]	453.2
ethyl	CCCC(=O)NCC(C)=O	CCCC(=O)[N]CC(C)=O + [H]	459.6
methoxycarbonyl	COC(=O)CC(=O)NCC(C)=O	COC(=O)CC(=O)[N]CC(C)=O + [H]	464.9
ethynyl	C#CCC(=O)NCC(C)=O	C#CCC(=O)[N]CC(C)=O + [H]	469.1
aminomethyl	CC(=O)CNC(=O)CCN	CC(=O)C[N]C(=O)CCN + [H]	458.8

substituent	molecule	product	bond dissociation enthalpy (kJ/mol)
nitro	CC(CO)C[N+](=O)[O-]	C[CH]CO + [CH2][N+](=O)[O-]	381.8
chloro	CC(CO)CCl	C[CH]CO + [CH2]Cl	370.1
benzyl	CC(CO)CCc1ccccc1	C[CH]CO + [CH2]Cc1ccccc1	370.7
tert-butyl	CC(CO)CC(C)(C)C	C[CH]CO + [CH2]C(C)(C)C	360.4
phenyl	CC(CO)Cc1ccccc1	C[CH]CO + [CH2]c1ccccc1	322.2
cyano	CC(CO)CC#N	C[CH]CO + [CH2]C#N	350.9
isopropyl	CC(C)CC(C)CO	[CH2]C(C)C + C[CH]CO	366.4
hydroxy	CC(CO)CO	C[CH]CO + [CH2]O	364.2
aminomethyl	CC(CO)CCN	C[CH]CO + [CH2]CN	379.5
acetoxy	CC(=O)OCC(C)CO	[CH2]OC(C)=O + C[CH]CO	383.4
bromo	CC(CO)CBr	C[CH]CO + [CH2]Br	375.7
carboxy	CC(CO)CC(=O)O	C[CH]CO + [CH2]C(=O)O	361.0